# Reaction enthalpies from bond strengths, calculated (gas phase, 298.15 K, bond dissociation enthalpies in kJ/mol, ±2 kJ/mol)

COc1cc2ccc(S)cc2o1 + CCl (chloromethane) -> COc1cc2ccc(SC)cc2o1 + Cl (hydrogen chloride): ΔH -25.5 kJ/mol
  broken: S-H in COc1cc2ccc(S)cc2o1 323.5, C-Cl in CCl (chloromethane) 349.7
  formed: S-C in COc1cc2ccc(SC)cc2o1 267.6, H-Cl in Cl (hydrogen chloride) 431.1

CCCCCc1ccccc1 + C (methane) -> CCCCCc1cccc(C)c1 + [H][H] (hydrogen): ΔH 42.3 kJ/mol
  broken: C-H in CCCCCc1ccccc1 470.3, C-H in C (methane) 438.0
  formed: C-C in CCCCCc1cccc(C)c1 430.6, H-H in [H][H] (hydrogen) 435.4